Reaction enthalpies from bond strengths, computed (gas phase, 298.15 K, bond dissociation enthalpies in kJ/mol, ±2 kJ/mol)

C=C(C)CCCCOC + CCl → CCCCOC + C=C(C)CCl
Broken: C-C in C=C(C)CCCCOC 319, C-Cl in CCl 350
Formed: C-C in CCCCOC 375, C-Cl in C=C(C)CCl 298
ΔH = 669 - 673 = -4 kJ/mol

C=CCCCC=O + S → C=CCCS + CC=O
Broken: C-C in C=CCCCC=O 348, S-H in S 380
Formed: C-S in C=CCCS 315, C-H in CC=O 399
ΔH = 728 - 714 = 14 kJ/mol

C=CCCCCC(C)C + C → CC + C=CCCCCCC
Broken: C-C in C=CCCCCC(C)C 368, C-H in C 438
Formed: C-C in CC 377, C-H in C=CCCCCCC 413
ΔH = 806 - 790 = 16 kJ/mol

C=CCCCCC=O + S → C=CS + CCCCC=O
Broken: C-C in C=CCCCCC=O 420, S-H in S 380
Formed: C-S in C=CS 361, C-H in CCCCC=O 425
ΔH = 800 - 786 = 14 kJ/mol

C=CCCCCCC + Cl → CCCCCl + C=CCC
Broken: C-C in C=CCCCCCC 373, Cl-H in Cl 431
Formed: C-Cl in CCCCCl 356, C-H in C=CCC 425
ΔH = 804 - 781 = 23 kJ/mol